**Bond lengths and angles (computed, isolated molecules, atoms numbered as in the SMILES, hydrogens last)**

NC[C@@H](N)C(=O)OCCl

bond,length (Å)
N1-C2,1.454
C2-C3,1.528
C3-N4,1.450
C3-C5,1.515
C5=O6,1.200
C5-O7,1.362
O7-C8,1.404
C8-Cl9,1.778
N1-H10,1.012
N1-H11,1.010
C2-H12,1.089
C2-H13,1.099
C3-H14,1.090
N4-H15,1.014
N4-H16,1.011
C8-H17,1.081
C8-H18,1.083

angle,value (degrees)
N1-C2-C3,108.2
C2-C3-N4,109.4
C2-C3-C5,109.1
N4-C3-C5,112.9
C3-C5-O6,125.7
C3-C5-O7,110.9
O6-C5-O7,123.4
C5-O7-C8,115.4
O7-C8-Cl9,111.0

CS(=O)(=O)[C@@H]1CCC[C@@H](OC[C@H]2CC[C@H](Cc3nnno3)C2)CC1

bond,length (Å)
C1-S2,1.767
S2=O3,1.437
S2=O4,1.438
S2-C5,1.793
C5-C6,1.527
C6-C7,1.528
C7-C8,1.529
C8-C9,1.536
C9-O10,1.426
O10-C11,1.412
C11-C12,1.510
C12-C13,1.525
C13-C14,1.532
C14-C15,1.549
C15-C16,1.536
C16-C17,1.482
C17:N18,1.299
N18:N19,1.379
N19:N20,1.247
N20:O21,1.424
C15-C22,1.542
C9-C23,1.524
C23-C24,1.528
C24-C5,1.534
C22-C12,1.529
O21:C17,1.326
C1-H25,1.088
C1-H26,1.085
C1-H27,1.087
C5-H28,1.093
C6-H29,1.092
C6-H30,1.091
C7-H31,1.090
C7-H32,1.092
C8-H33,1.092
C8-H34,1.093
C9-H35,1.097
C11-H36,1.098
C11-H37,1.097
C12-H38,1.095
C13-H39,1.089
C13-H40,1.094
C14-H41,1.088
C14-H42,1.092
C15-H43,1.090
C16-H44,1.090
C16-H45,1.090
C22-H46,1.090
C22-H47,1.093
C23-H48,1.091
C23-H49,1.092
C24-H50,1.090
C24-H51,1.091

angle,value (degrees)
C1-S2-O3,107.0
C1-S2-O4,108.5
C1-S2-C5,104.8
O3-S2-O4,119.4
O3-S2-C5,107.8
O4-S2-C5,108.4
S2-C5-C6,110.5
S2-C5-C24,107.5
C6-C5-C24,111.9
C5-C6-C7,114.5
C6-C7-C8,117.2
C7-C8-C9,114.3
C8-C9-O10,111.4
C8-C9-C23,114.4

CS(=O)(=O)[C@@H]1CCC[C@H](OC[C@@H]2CC[C@@H](Cc3nnno3)C2)CC1

bond,length (Å)
C1-S2,1.768
S2=O3,1.436
S2=O4,1.437
S2-C5,1.794
C5-C6,1.526
C6-C7,1.530
C7-C8,1.529
C8-C9,1.525
C9-O10,1.425
O10-C11,1.415
C11-C12,1.518
C12-C13,1.552
C13-C14,1.535
C14-C15,1.528
C15-C16,1.528
C16-C17,1.482
C17:N18,1.298
N18:N19,1.380
N19:N20,1.245
N20:O21,1.428
C15-C22,1.526
C9-C23,1.525
C23-C24,1.531
C24-C5,1.528
C22-C12,1.540
O21:C17,1.328
C1-H25,1.086
C1-H26,1.086
C1-H27,1.088
C5-H28,1.096
C6-H29,1.089
C6-H30,1.094
C7-H31,1.090
C7-H32,1.093
C8-H33,1.090
C8-H34,1.093
C9-H35,1.097
C11-H36,1.097
C11-H37,1.096
C12-H38,1.091
C13-H39,1.089
C13-H40,1.088
C14-H41,1.090
C14-H42,1.094
C15-H43,1.091
C16-H44,1.091
C16-H45,1.089
C22-H46,1.094
C22-H47,1.092
C23-H48,1.093
C23-H49,1.091
C24-H50,1.089
C24-H51,1.094

angle,value (degrees)
C1-S2-O3,107.9
C1-S2-O4,107.4
C1-S2-C5,105.7
O3-S2-O4,119.7
O3-S2-C5,107.7
O4-S2-C5,107.6
S2-C5-C6,110.7
S2-C5-C24,111.2
C6-C5-C24,116.5
C5-C6-C7,114.6
C6-C7-C8,113.3
C7-C8-C9,116.2
C8-C9-O10,105.3
C8-C9-C23,114.9